**Tautomeric equilibria (calculated, isolated molecules, 298.15 K, machine-learned potential, ±1.7 kJ/mol)**

tautomer A,tautomer B,ΔH (A to B) (kJ/mol),ΔG (A to B) (kJ/mol)
OCCC=S,OCC=CS,-4.3,-4.1
CCC(CC(C)C)N=O,CCC(CC(C)C)=NO,-74.7,-71.3
CCOC(O)C(=O)SC,CCOC(=O)C(O)SC,-29.4,-27.3
CCOC(O)=C(O)SC,CCOC(=O)C(O)SC,-105.5,-102.4